Calculated positions (Å) and forces (eV/Å, ±0.009), one bond to hydrogen stretched or pressed. Atoms in the order of the SMILES, hydrogens last

molecule,bond,relaxed length (Å),length (Å),"force on H, away from its neighbour (eV/Å)",energy above the relaxed shape (eV)
FC(F)[C@H]1CCC=C1C(F)(F)F,C2–H13,1.088,1.196,-2.672,0.160

FC(F)[C@H]1CCC=C1C(F)(F)F:

atom,x (Å),y (Å),z (Å),Fx (eV/Å),Fy (eV/Å),Fz (eV/Å)
F1,-1.354,0.733,-1.664,-0.066,-0.097,0.081
C2,-1.574,-0.401,-0.944,-2.012,0.371,1.291
F3,-1.862,-1.385,-1.837,-0.011,0.106,0.099
C4,-0.327,-0.778,-0.169,-0.056,-0.042,0.056
C5,0.919,-0.840,-1.079,0.005,0.037,-0.007
C6,1.661,0.494,-0.863,0.020,-0.034,0.012
C7,1.134,0.971,0.458,-0.012,-0.006,0.002
C8,0.063,0.277,0.837,-0.011,0.025,0.008
C9,-0.701,0.502,2.093,0.007,-0.003,-0.011
F10,-0.157,1.448,2.859,0.000,0.008,0.003
F11,-1.969,0.872,1.844,0.003,0.011,0.029
F12,-0.772,-0.618,2.828,-0.003,-0.008,0.002
H13,-2.540,-0.223,-0.262,2.157,-0.399,-1.525
H14,-0.539,-1.738,0.306,0.000,0.025,-0.017
H15,1.549,-1.664,-0.751,-0.007,-0.001,0.003
H16,0.653,-1.014,-2.118,0.005,-0.008,-0.009
H17,2.744,0.369,-0.852,-0.020,-0.002,-0.005
H18,1.426,1.221,-1.641,-0.006,0.016,-0.013
H19,1.558,1.790,1.019,0.006,0.003,0.000